Relaxed molecules, calculated positions (bohr). Atoms in no particular order

atom,x (bohr),y (bohr),z (bohr)
H1,1.513,-1.980,3.537
C2,0.885,-1.012,1.826
C3,2.534,1.318,1.546
O4,1.656,3.414,1.211
H5,-5.759,2.192,-0.623
H6,-2.266,1.507,2.610
C7,1.155,-2.742,-0.502
H8,3.095,-2.942,-1.164
H9,-1.459,3.891,-0.799
H10,-1.108,-2.780,-3.969
H11,-5.025,1.277,-3.742
C12,5.351,0.932,1.666
H13,5.861,-0.367,3.178
C14,-4.206,1.674,-1.892
C15,-1.940,-0.389,1.876
H16,5.999,0.102,-0.105
O17,-2.550,3.736,-2.251
C18,-0.607,-1.515,-2.426
C19,-2.920,-0.691,-0.873
H20,6.282,2.741,1.927
H21,0.472,-4.621,-0.002
H22,-2.911,-1.704,3.126
H23,-4.330,-2.197,-0.905
H24,0.284,0.156,-3.242

Bonds of each atom but hydrogen, with their lengths:
C2: H1 2.064, C3 2.868, C7 2.913, C15 2.893
C3: C2 2.868, O4 2.297, C12 2.846
O4: C3 2.297
C7: C2 2.913, H8 2.060, C18 2.883, H21 2.061
C12: C3 2.846, H13 2.058, H16 2.060, H20 2.051
C14: H5 2.071, H11 2.062, O17 2.669, C19 2.878
C15: C2 2.893, H6 2.059, C19 2.934, H22 2.058
O17: H9 1.823, C14 2.669
C18: C7 2.883, H10 2.057, C19 2.905, H24 2.062
C19: C14 2.878, C15 2.934, C18 2.905, H23 2.063

Double bond: C3=O4

SMILES: CC(=O)[C@@H]1CC[C@H](CO)C1

Atoms in the order of the SMILES: C12, C3, O4, C2, C7, C18, C19, C14, O17, C15


atom,x (bohr),y (bohr),z (bohr)
H1,4.406,-4.519,1.592
H2,-1.720,5.128,1.310
H3,0.536,3.066,-4.870
C4,-1.998,-1.025,1.156
C5,0.226,0.334,0.692
H6,-3.811,-0.086,1.040
C7,-1.938,-3.580,1.758
C8,0.386,-4.770,1.890
H9,4.284,0.046,0.528
F10,0.461,-7.237,2.467
Si11,0.156,3.724,-0.199
H12,-3.641,-4.645,2.115
C13,-0.702,4.132,-3.623
H14,2.710,4.801,0.168
Cl15,-3.852,2.988,-4.135
C16,2.634,-3.513,1.456
H17,-0.675,6.105,-4.202
C18,2.531,-0.955,0.858

Bonds of each atom but hydrogen, with their lengths:
C4: C5 2.647, H6 2.045, C7 2.626
C5: C4 2.647, Si11 3.506, C18 2.646
C7: C4 2.626, C8 2.614, H12 2.040
C8: C7 2.614, F10 2.535, C16 2.612
F10: C8 2.535
Si11: H2 2.787, C5 3.506, C13 3.553, H14 2.796
C13: H3 2.055, Si11 3.553, Cl15 3.390, H17 2.056
Cl15: C13 3.390
C16: H1 2.042, C8 2.612, C18 2.629
C18: C5 2.646, H9 2.045, C16 2.629

Aromatic bonds: C4:C5, C4:C7, C5:C18, C7:C8, C8:C16, C16:C18

SMILES: Fc1ccc([SiH2]CCl)cc1

Atoms in the order of the SMILES: F10, C8, C16, C18, C5, Si11, C13, Cl15, C4, C7